Computed electron affinities of radicals (gas phase, 298.15 K, from a machine-learned potential, ±0.02 eV):

radical	anion	electron affinity (eV)
[O]C(=O)C1CCCC1CO	O=C([O-])C1CCCC1CO	3.954
O=C(O)[C]1CCCC1CO	O=C(O)[C-]1CCCC1CO	2.006